**Isomers, computed (isolated molecules, 298.15 K, machine-learned potential, ±1.2 kJ/mol)**

**C5H7NO3S**

isomer                        ΔH relative to the lowest isomer listed (kJ/mol)
CO[C@@H]1C(=O)NC(=O)[C@H]1S   0.0
CO[C@@H]1C(=O)NC(=O)[C@@H]1S  4.3

**C13H22F2**

isomer                         ΔH relative to the lowest isomer listed (kJ/mol)
FC(F)[C@]12CCCCC[C@@H]1CCCCC2  0.0
FC(F)[C@]12CCCCC[C@H]1CCCCC2   6.6

**C13H24N4O5S2**

isomer                                                               ΔH relative to the lowest isomer listed (kJ/mol)
C[C@@H]1CS[C@@H](C(=O)[N+](=O)[O-])S[C@H]1NCNC[C@H]1CC[C@@H](NO)OC1  0.0
C[C@@H]1CS[C@H](C(=O)[N+](=O)[O-])S[C@@H]1NCNC[C@@H]1CC[C@H](NO)OC1  3.5

**C5H12NP**

isomer        ΔH relative to the lowest isomer listed (kJ/mol)
C/N=C/CP(C)C  0.0
C/N=C\CP(C)C  15.5

**C15H18BrN3O2**

isomer                                     ΔH relative to the lowest isomer listed (kJ/mol)
CCc1cc([C@@H](C)COc2cn[nH]c2Br)ccc1/C=N/O  0.0
CCc1cc([C@@H](C)COc2cn[nH]c2Br)ccc1/C=N\O  9.5

**C13H25BrN6O2**

isomer                                                            ΔH relative to the lowest isomer listed (kJ/mol)
NC[C@@H]1C[C@@H](/N=C\[C@H]2C[C@@](Br)(/C=N\O)[C@@H](NO)CN2)CCN1  0.0
NC[C@@H]1C[C@@H](/N=C\[C@@H]2C[C@](Br)(/C=N\O)[C@@H](NO)CN2)CCN1  19.3

**C12H12F3NO**

isomer                            ΔH relative to the lowest isomer listed (kJ/mol)
Nc1ccc(/C=C(\OC(F)(F)F)C2CC2)cc1  0.0
Nc1ccc(/C=C(/OC(F)(F)F)C2CC2)cc1  2.5

**C12H14ClN5O3**

isomer                                           ΔH relative to the lowest isomer listed (kJ/mol)
CC[C@@H]1Cc2nnoc2[C@@H](Cl)[C@@H]1COc1cc(O)nnn1  0.0
CC[C@@H]1Cc2nnoc2[C@@H](Cl)[C@H]1COc1cc(O)nnn1   2.7
CC[C@@H]1Cc2nnoc2[C@H](Cl)[C@H]1COc1cc(O)nnn1    7.6
CC[C@@H]1Cc2nnoc2[C@H](Cl)[C@@H]1COc1cc(O)nnn1   9.3